Calculated positions (bohr), displacements from the relaxed shape (bohr), forces (hartree/bohr, ±0.00018) and work on the way back, half of force times distance (hartree), distorted molecules. Atoms in the order of the SMILES, hydrogens last

CCC(=O)O[C@@H](C)CCl

atom  x (bohr)  y (bohr)  z (bohr)  dx (bohr)  dy (bohr)  dz (bohr)  Fx (hartree/bohr)  Fy (hartree/bohr)  Fz (hartree/bohr)  work (hartree)
C1    -0.010    5.927     1.613     0.262      -0.197     0.055      -0.1603            0.0447             -0.0791            0.0276
C2    -1.640    3.441     1.680     -0.163     -0.086     0.277      0.1151             0.0648             -0.2165            0.0422
C3    0.159     1.458     0.527     -0.209     -0.065     -0.067     0.1045             0.0020             0.0217             0.0117
O4    2.608     1.833     0.261     0.040      -0.034     0.157      -0.1132            -0.0093            0.0048             0.0017
O5    -0.750    -0.890    0.347     0.010      -0.135     -0.130     -0.0067            0.0287             0.0233             0.0035
C6    1.045     -2.791    -0.108    0.243      0.041      0.206      -0.1809            -0.0411            -0.1558            0.0389
C7    -0.303    -5.201    0.555     0.196      0.008      -0.021     -0.0909            0.0686             0.0693             0.0094
C8    1.318     -2.681    -3.299    0.060      0.056      -0.158     0.0691             0.0250             0.0449             0.0008
Cl9   -1.559    -2.635    -4.747    0.039      0.325      0.171      -0.0182            -0.0057            -0.0135            0.0024
H10   0.493     6.644     -0.381    -0.004     -0.038     -0.116     0.0045             -0.0294            0.0333             0.0014
H11   -1.714    7.481     1.898     -0.052     -0.042     -0.241     0.0481             -0.0281            0.0111             0.0020
H12   1.282     5.907     2.933     0.008      -0.228     0.021      0.0702             0.0081             0.0623             0.0000
H13   -3.323    3.493     0.429     -0.284     0.003      0.369      0.0131             0.0109             -0.0102            0.0037
H14   -2.499    2.723     2.982     -0.228     -0.221     -0.231     -0.0755            -0.0708            0.1787             0.0042
H15   2.666     -2.487    0.440     0.017      0.137      -0.140     0.1622             0.0326             0.0704             0.0013
H16   -2.350    -5.400    -0.344    0.027      -0.049     -0.100     0.0418             0.0190             0.0180             0.0008
H17   -0.661    -5.018    2.805     0.004      0.178      0.181      0.0065             -0.0128            -0.0512            0.0058
H18   0.378     -6.886    0.126     -0.216     -0.026     0.114      0.0518             -0.0710            -0.0160            0.0056
H19   2.461     -0.763    -3.919    0.299      0.212      -0.251     -0.0273            -0.0544            0.0195             0.0123
H20   2.485     -4.433    -3.577    0.040      -0.116     0.123      -0.0138            0.0180             -0.0150            0.0022

Sum of the work: 0.1774 hartree. Energy above the relaxed shape: 0.1787 hartree

O=C[C@@H](F)CCl

atom  x (bohr)  y (bohr)  z (bohr)  dx (bohr)  dy (bohr)  dz (bohr)  Fx (hartree/bohr)  Fy (hartree/bohr)  Fz (hartree/bohr)  work (hartree)
O1    0.499     0.453     -4.234    0.003      0.035      -0.244     -0.0025            0.0097             0.0522             0.0062
C2    -0.161    1.462     -2.241    0.028      -0.085     -0.102     -0.0058            0.0109             -0.0149            -0.0002
C3    0.816     0.859     0.580     0.095      0.034      0.097      -0.0245            -0.0262            -0.0269            0.0029
F4    -0.188    2.540     2.350     0.039      0.004      0.149      0.0124             -0.0137            -0.0227            0.0015
C5    -0.069    -1.950    1.117     -0.022     -0.121     -0.060     0.0246             0.0334             0.0089             0.0026
Cl6   -3.416    -1.945    1.098     -0.028     0.247      0.033      0.0013             -0.0070            0.0006             0.0009
H7    -1.622    3.011     -2.343    -0.131     -0.157     -0.123     0.0105             -0.0105            0.0060             0.0002
H8    2.866     0.922     0.495     0.085      -0.029     -0.024     0.0025             0.0045             0.0084             0.0001
H9    0.706     -2.994    -0.518    -0.069     0.146      -0.346     -0.0076            -0.0033            0.0138             0.0024
H10   0.671     -2.563    3.023     0.105      -0.280     -0.057     -0.0109            0.0022             -0.0254            0.0002

Sum of the work: 0.0166 hartree. Energy above the relaxed shape: 0.0169 hartree